**Reaction thermochemistry (calculated, isolated molecules, 298.15 K, ±0.8 kcal/mol)**

{"reaction": "NC(C(=O)OCS)[N+](=O)[O-] + C = CC(N)[N+](=O)[O-] + O=COCS", "type": "exchange of groups with methane", "reaction_enthalpy_kcal_per_mol": 1.4}
{"reaction": "NC(C(=O)OCS)[N+](=O)[O-] + 3 [H][H] = NC(N)C(=O)OCS + 2 O", "type": "reduction of the nitro group with hydrogen", "reaction_enthalpy_kcal_per_mol": -107.8}
{"reaction": "NC(C(=O)OCS)[N+](=O)[O-] + ClCl = NC(Cl)(C(=O)OCS)[N+](=O)[O-] + Cl", "type": "chlorination of a saturated carbon", "reaction_enthalpy_kcal_per_mol": -23.7}
{"reaction": "NC(C(=O)OCS)[N+](=O)[O-] + ClCl = NC(C(=O)OC(S)Cl)[N+](=O)[O-] + Cl", "type": "chlorination of a saturated carbon", "reaction_enthalpy_kcal_per_mol": -24.3}
{"reaction": "NC(C(=O)OCS)[N+](=O)[O-] + C = CC(=O)OCS + NC[N+](=O)[O-]", "type": "exchange of groups with methane", "reaction_enthalpy_kcal_per_mol": -0.1}
{"reaction": "NC(C(=O)OCS)[N+](=O)[O-] + O = NC(C(=O)O)[N+](=O)[O-] + OCS", "type": "hydrolysis of the C(=O)-O bond", "reaction_enthalpy_kcal_per_mol": 3.4}
{"reaction": "NC(C(=O)OCS)c1ccccc1 + O = NC(C(=O)O)c1ccccc1 + OCS", "type": "hydrolysis of the C(=O)-O bond", "reaction_enthalpy_kcal_per_mol": 3.6}
{"reaction": "NC(C(=O)OCS)c1ccccc1 + ClCl = NC(C(=O)OCS)c1cccc(Cl)c1 + Cl", "type": "chlorination of the aromatic ring", "reaction_enthalpy_kcal_per_mol": -29.3}
{"reaction": "NC(C(=O)OCS)c1ccccc1 + O[N+](=O)[O-] = NC(C(=O)OCS)c1ccc([N+](=O)[O-])cc1 + O", "type": "nitration of the aromatic ring with nitric acid", "reaction_enthalpy_kcal_per_mol": -29.8}
{"reaction": "NC(C(=O)OCS)c1ccccc1 + C = CC(N)c1ccccc1 + O=COCS", "type": "exchange of groups with methane", "reaction_enthalpy_kcal_per_mol": 8.0}
{"reaction": "NC(C(=O)OCS)c1ccccc1 + O[N+](=O)[O-] = NC(C(=O)OCS)c1ccccc1[N+](=O)[O-] + O", "type": "nitration of the aromatic ring with nitric acid", "reaction_enthalpy_kcal_per_mol": -27.7}
{"reaction": "NC(C(=O)OCS)c1ccccc1 + ClCl = NC(C(=O)OC(S)Cl)c1ccccc1 + Cl", "type": "chlorination of a saturated carbon", "reaction_enthalpy_kcal_per_mol": -25.2}
{"reaction": "NC(C(=O)OCS)c1ccccc1 + ClCl = NC(C(=O)OCS)c1ccc(Cl)cc1 + Cl", "type": "chlorination of the aromatic ring", "reaction_enthalpy_kcal_per_mol": -29.2}
{"reaction": "NC(C(=O)OCS)c1ccccc1 + C = CC(=O)OCS + NCc1ccccc1", "type": "exchange of groups with methane", "reaction_enthalpy_kcal_per_mol": 3.8}